**Computed conformers (isolated molecules, atoms numbered as in the SMILES, hydrogens last, ±0.1 kcal/mol)**

CS(=O)(=O)c1cccc(Cc2ccccc2)n1

{"conformer": "1", "shape": "C1-S2-C5-C6 -130°; C8-C9-C10-C11 -76°; C9-C10-C11-C12 -62°", "delta_e_kcal_per_mol": 0.00}
{"conformer": "2", "shape": "C1-S2-C5-C6 -129°; C8-C9-C10-C11 110°; C9-C10-C11-C12 -86°", "delta_e_kcal_per_mol": 0.05}
{"conformer": "3", "shape": "C1-S2-C5-C6 -132°; C8-C9-C10-C11 100°; C9-C10-C11-C12 79°", "delta_e_kcal_per_mol": 0.10}
{"conformer": "4", "shape": "C1-S2-C5-C6 -131°; C8-C9-C10-C11 -45°; C9-C10-C11-C12 -63°", "delta_e_kcal_per_mol": 0.20}

C=C[C@H](CN)[C@H]1C[C@@H](C(=C)Br)CN1

{"conformer": "1", "shape": "C1-C2-C3-C4 -119°; C2-C3-C4-N5 173°; C3-C4-N5-H20 -71°; C2-C3-C6-C7 -67°; C7-C8-C9-C10 -122°", "delta_e_kcal_per_mol": 0.00}
{"conformer": "2", "shape": "C1-C2-C3-C4 -117°; C2-C3-C4-N5 65°; C3-C4-N5-H20 -178°; C2-C3-C6-C7 -173°; C7-C8-C9-C10 -120°", "delta_e_kcal_per_mol": 0.38}
{"conformer": "3", "shape": "C1-C2-C3-C4 27°; C2-C3-C4-N5 65°; C3-C4-N5-H20 176°; C2-C3-C6-C7 -62°; C7-C8-C9-C10 -118°", "delta_e_kcal_per_mol": 0.64}
{"conformer": "4", "shape": "C1-C2-C3-C4 -128°; C2-C3-C4-N5 -67°; C3-C4-N5-H20 165°; C2-C3-C6-C7 -174°; C7-C8-C9-C10 -121°", "delta_e_kcal_per_mol": 1.12}
{"conformer": "5", "shape": "C1-C2-C3-C4 -118°; C2-C3-C4-N5 64°; C3-C4-N5-H20 -59°; C2-C3-C6-C7 -178°; C7-C8-C9-C10 1°", "delta_e_kcal_per_mol": 1.33}